# Electron affinities of radicals (computed, isolated molecules, 298.15 K, ±0.019 eV)

radical                anion                   electron affinity (eV)
[NH]CNC(N)=S           [NH-]CNC(N)=S           1.800
NC[N]C(N)=S            NC[N-]C(N)=S            2.979
[NH]C(=S)NCN           [NH-]C(=S)NCN           2.941
CC1=CC(=O)[N]C=C1      Cc1cc[n-]c(=O)c1        2.668
CC(C)([NH])CC#N        CC(C)([NH-])CC#N        1.465
CC(C)(N)[CH]C#N        CC(C)(N)[CH-]C#N        1.602
COc1cscc1[O]           COc1cscc1[O-]           2.067
COc1ccc([NH])nn1       COc1ccc([NH-])nn1       2.057
CS(=O)[C]1C=CC=C1      CS(=O)[c-]1cccc1        2.589
[C]#CCCC(C)Cl          [C-]#CCCC(C)Cl          3.132
[C]#CCCSCF             [C-]#CCCSCF             3.248
[NH]C(O)C[N+](=O)[O-]  [NH-]C(O)C[N+](=O)[O-]  2.114
NC([O])C[N+](=O)[O-]   NC([O-])C[N+](=O)[O-]   2.901